Conformers, computed (gas phase, atoms numbered as in the SMILES, hydrogens last, ±0.4 kJ/mol)

C=CN1CS[C@]2(S(N)(=O)=O)CCN[C@@H](Sc3ccccc3)C[C@@H]12

conformer: shape | ΔE (kJ/mol)
- 1: C1-C2-N3-C4 -19°; S5-C6-S7-N8 -56°; C6-S7-N8-H29 -140°; N13-C14-S15-C16 -59°; C14-S15-C16-C17 93° | 0.00
- 2: C1-C2-N3-C4 -18°; S5-C6-S7-N8 -57°; C6-S7-N8-H29 93°; N13-C14-S15-C16 -177°; C14-S15-C16-C17 76° | 6.23
- 3: C1-C2-N3-C4 -20°; S5-C6-S7-N8 -55°; C6-S7-N8-H29 -141°; N13-C14-S15-C16 -68°; C14-S15-C16-C17 -95°; hydrogen bond N13-H···O10 2.15 Å | 9.87
- 4: C1-C2-N3-C4 -8°; S5-C6-S7-N8 41°; C6-S7-N8-H29 118°; N13-C14-S15-C16 -65°; C14-S15-C16-C17 180°; hydrogen bond N13-H···O9 2.17 Å | 11.12

O=C(O)N(S)CF

- 1: O1-C2-O3-H8 1°; O1-C2-N4-S5 176°; C2-N4-S5-H9 -87°; C2-N4-C6-F7 92° | 0.00
- 2: O1-C2-O3-H8 1°; O1-C2-N4-S5 -4°; C2-N4-S5-H9 -82°; C2-N4-C6-F7 83° | 3.05
- 3: O1-C2-O3-H8 1°; O1-C2-N4-S5 -170°; C2-N4-S5-H9 -90°; C2-N4-C6-F7 -91° | 3.97
- 4: O1-C2-O3-H8 0°; O1-C2-N4-S5 11°; C2-N4-S5-H9 -86°; C2-N4-C6-F7 -86° | 6.65

CC(=O)NC/C(=C/F)n1cnnc1N

- 1: C1-C2-N4-C5 177°; C2-N4-C5-C6 -106°; N4-C5-C6-C7 -120°; C5-C6-N9-C10 -135°; N12-C13-N14-H23 -7°; hydrogen bond N14-H···O3 1.98 Å | 0.00
- 2: C1-C2-N4-C5 -175°; C2-N4-C5-C6 77°; N4-C5-C6-C7 -127°; C5-C6-N9-C10 -129°; N12-C13-N14-H23 -6° | 7.22
- 3: C1-C2-N4-C5 -173°; C2-N4-C5-C6 81°; N4-C5-C6-C7 -91°; C5-C6-N9-C10 112°; N12-C13-N14-H23 4° | 8.37
- 4: C1-C2-N4-C5 -179°; C2-N4-C5-C6 -81°; N4-C5-C6-C7 102°; C5-C6-N9-C10 50°; N12-C13-N14-H23 5° | 9.32
- 5: C1-C2-N4-C5 175°; C2-N4-C5-C6 138°; N4-C5-C6-C7 109°; C5-C6-N9-C10 47°; N12-C13-N14-H23 2° | 17.61